## Tautomeric equilibria (calculated, isolated molecules, 298.15 K, machine-learned potential, ±0.5 kcal/mol)

tautomer A                   tautomer B                       ΔH (A to B) (kcal/mol)  ΔG (A to B) (kcal/mol)
CN(C)c1cc(N)nc(S)c1          CN(C)c1cc(N)[nH]c(=S)c1          4.0                     4.0
CN(C)c1cc(N)nc(S)c1          CN(C)c1cc(S)[nH]c(=N)c1          16.5                    16.7
CN(C)c1cc(N)nc(S)c1          CN(C)C1=CC(=N)NC(=S)C1           11.2                    11.8
CN(C)c1cc(N)nc(S)c1          CN(C)C1=CC(N)=NC(=S)C1           15.5                    14.9
CN(C)c1cc(O)cc(-c2ccccc2)n1  CN(C)C1=CC(=O)CC(c2ccccc2)=N1    13.6                    13.2
CN(C)c1cc(O)cc(-c2ccccc2)n1  CN(C)c1cc(=O)cc(-c2ccccc2)[nH]1  7.5                     7.9
CN(C)c1cc(O)cc(C(F)(F)F)n1   CN(C)c1cc(=O)cc(C(F)(F)F)[nH]1   9.7                     10.2
CN(C)c1cc(O)cc(C(F)(F)F)n1   CN(C)C1=NC(C(F)(F)F)=CC(=O)C1    11.8                    10.9
CN(C)c1cc(S)nc(CN)c1         CN(C)c1cc(CN)[nH]c(=S)c1         -0.6                    -0.1